Interaction energies, computed (gas phase, molecules kept rigid in the shapes that they have in contact, zero with the same shapes far apart, ±0.4 kJ/mol)

OC/C=N/O and aniline (Nc1ccccc1), N···H:

{"distance_angstrom": 1.86, "interaction_energy_kj_per_mol": -20.9}
{"distance_angstrom": 2.06, "interaction_energy_kj_per_mol": -32.7}
{"distance_angstrom": 2.26, "interaction_energy_kj_per_mol": -35.4}
{"distance_angstrom": 2.46, "interaction_energy_kj_per_mol": -33.8}
{"distance_angstrom": 2.66, "interaction_energy_kj_per_mol": -30.2}
{"distance_angstrom": 2.96, "interaction_energy_kj_per_mol": -23.8}
{"distance_angstrom": 3.26, "interaction_energy_kj_per_mol": -18.0}
{"distance_angstrom": 3.76, "interaction_energy_kj_per_mol": -10.9}
{"distance_angstrom": 4.26, "interaction_energy_kj_per_mol": -6.5}
{"distance_angstrom": 5.26, "interaction_energy_kj_per_mol": -2.4}
{"distance_angstrom": 6.26, "interaction_energy_kj_per_mol": -0.9}
{"distance_angstrom": 8.26, "interaction_energy_kj_per_mol": -0.2}

O=CC(=O)S and fluoromethane (CF), C···F:

{"distance_angstrom": 2.36, "interaction_energy_kj_per_mol": -5.1}
{"distance_angstrom": 2.56, "interaction_energy_kj_per_mol": -14.9}
{"distance_angstrom": 2.76, "interaction_energy_kj_per_mol": -17.0}
{"distance_angstrom": 2.96, "interaction_energy_kj_per_mol": -15.9}
{"distance_angstrom": 3.16, "interaction_energy_kj_per_mol": -13.7}
{"distance_angstrom": 3.46, "interaction_energy_kj_per_mol": -10.3}
{"distance_angstrom": 3.76, "interaction_energy_kj_per_mol": -7.5}
{"distance_angstrom": 4.26, "interaction_energy_kj_per_mol": -4.4}
{"distance_angstrom": 4.76, "interaction_energy_kj_per_mol": -2.7}
{"distance_angstrom": 5.76, "interaction_energy_kj_per_mol": -1.1}
{"distance_angstrom": 6.76, "interaction_energy_kj_per_mol": -0.5}
{"distance_angstrom": 8.76, "interaction_energy_kj_per_mol": -0.2}

NCCC(=O)O and aniline (Nc1ccccc1), H···C:

{"distance_angstrom": 1.82, "interaction_energy_kj_per_mol": -18.2}
{"distance_angstrom": 2.02, "interaction_energy_kj_per_mol": -31.0}
{"distance_angstrom": 2.22, "interaction_energy_kj_per_mol": -34.0}
{"distance_angstrom": 2.42, "interaction_energy_kj_per_mol": -32.3}
{"distance_angstrom": 2.62, "interaction_energy_kj_per_mol": -28.6}
{"distance_angstrom": 2.92, "interaction_energy_kj_per_mol": -22.4}
{"distance_angstrom": 3.22, "interaction_energy_kj_per_mol": -17.0}
{"distance_angstrom": 3.72, "interaction_energy_kj_per_mol": -10.6}
{"distance_angstrom": 4.22, "interaction_energy_kj_per_mol": -6.8}
{"distance_angstrom": 5.22, "interaction_energy_kj_per_mol": -3.0}
{"distance_angstrom": 6.22, "interaction_energy_kj_per_mol": -1.5}
{"distance_angstrom": 8.22, "interaction_energy_kj_per_mol": -0.5}

Brc1ccno1 and methyl formate (COC=O), C···O:

{"distance_angstrom": 2.82, "interaction_energy_kj_per_mol": -9.3}
{"distance_angstrom": 3.02, "interaction_energy_kj_per_mol": -18.4}
{"distance_angstrom": 3.22, "interaction_energy_kj_per_mol": -20.4}
{"distance_angstrom": 3.42, "interaction_energy_kj_per_mol": -19.3}
{"distance_angstrom": 3.62, "interaction_energy_kj_per_mol": -17.0}
{"distance_angstrom": 3.92, "interaction_energy_kj_per_mol": -13.3}
{"distance_angstrom": 4.22, "interaction_energy_kj_per_mol": -10.2}
{"distance_angstrom": 4.72, "interaction_energy_kj_per_mol": -6.6}
{"distance_angstrom": 5.22, "interaction_energy_kj_per_mol": -4.4}
{"distance_angstrom": 6.22, "interaction_energy_kj_per_mol": -2.1}
{"distance_angstrom": 7.22, "interaction_energy_kj_per_mol": -1.2}
{"distance_angstrom": 9.22, "interaction_energy_kj_per_mol": -0.5}

C#CCC(C)=O and methane (C), C···C:

{"distance_angstrom": 3.10, "interaction_energy_kj_per_mol": -2.0}
{"distance_angstrom": 3.30, "interaction_energy_kj_per_mol": -5.5}
{"distance_angstrom": 3.50, "interaction_energy_kj_per_mol": -6.2}
{"distance_angstrom": 3.70, "interaction_energy_kj_per_mol": -5.8}
{"distance_angstrom": 3.90, "interaction_energy_kj_per_mol": -4.9}
{"distance_angstrom": 4.20, "interaction_energy_kj_per_mol": -3.6}
{"distance_angstrom": 4.50, "interaction_energy_kj_per_mol": -2.6}
{"distance_angstrom": 5.00, "interaction_energy_kj_per_mol": -1.4}
{"distance_angstrom": 5.50, "interaction_energy_kj_per_mol": -0.8}
{"distance_angstrom": 6.50, "interaction_energy_kj_per_mol": -0.3}
{"distance_angstrom": 7.50, "interaction_energy_kj_per_mol": -0.2}
{"distance_angstrom": 9.50, "interaction_energy_kj_per_mol": 0.0}

O[C@@H]1C=COC1 and methanol (CO), H···O:

{"distance_angstrom": 1.50, "interaction_energy_kj_per_mol": -7.8}
{"distance_angstrom": 1.70, "interaction_energy_kj_per_mol": -25.0}
{"distance_angstrom": 1.90, "interaction_energy_kj_per_mol": -28.6}
{"distance_angstrom": 2.10, "interaction_energy_kj_per_mol": -26.7}
{"distance_angstrom": 2.30, "interaction_energy_kj_per_mol": -22.9}
{"distance_angstrom": 2.60, "interaction_energy_kj_per_mol": -17.0}
{"distance_angstrom": 2.90, "interaction_energy_kj_per_mol": -12.3}
{"distance_angstrom": 3.40, "interaction_energy_kj_per_mol": -7.0}
{"distance_angstrom": 3.90, "interaction_energy_kj_per_mol": -4.1}
{"distance_angstrom": 4.90, "interaction_energy_kj_per_mol": -1.7}
{"distance_angstrom": 5.90, "interaction_energy_kj_per_mol": -0.8}
{"distance_angstrom": 7.90, "interaction_energy_kj_per_mol": -0.3}